Relaxed molecules: calculated positions (Å); atoms in the order of the SMILES, hydrogens last

23
C8H9NO4S
C 2.254 1.118 0.218
S 1.325 0.843 1.688
O 2.194 0.389 2.727
O 0.459 1.965 1.895
C 0.177 -0.524 1.319
C -0.616 -0.326 0.059
C -1.739 0.499 0.132
C -2.491 0.754 -1.007
C -2.132 0.182 -2.223
C -1.017 -0.645 -2.294
C -0.253 -0.896 -1.160
N 0.897 -1.834 1.342
O 0.401 -2.720 2.010
O 1.913 -1.929 0.667
H 1.572 1.361 -0.591
H 2.889 1.969 0.453
H 2.844 0.234 0.004
H -0.467 -0.524 2.197
H -2.011 0.951 1.076
H -3.358 1.395 -0.943
H -2.720 0.376 -3.108
H -0.737 -1.098 -3.234
H 0.615 -1.537 -1.228

SMILES: CS(=O)(=O)[C@@H](c1ccccc1)[N+](=O)[O-]

---

25
C8H14FOP
C 0.330 2.771 1.602
C 0.510 1.489 1.908
C 0.256 0.337 0.987
O -0.275 0.827 -0.243
C -1.353 0.226 -0.785
C -2.017 -0.866 -0.391
C -3.199 -1.320 -1.164
F -2.919 -2.520 -1.825
P 1.840 -0.634 0.776
C 2.779 0.568 -0.241
C 1.337 -1.806 -0.541
H -0.039 3.069 0.632
H 0.545 3.543 2.326
H 0.887 1.208 2.885
H -0.461 -0.334 1.465
H -1.669 0.768 -1.668
H -1.721 -1.460 0.460
H -3.481 -0.588 -1.920
H -4.054 -1.519 -0.520
H 3.040 1.437 0.360
H 3.701 0.091 -0.571
H 2.209 0.891 -1.111
H 0.865 -1.302 -1.385
H 2.231 -2.320 -0.892
H 0.653 -2.555 -0.146

SMILES: C=C[C@@H](O/C=C/CF)P(C)C